## Heats of reaction (calculated, isolated molecules, 298.15 K, from a machine-learned potential, ±0.03 eV)

reaction,type,reaction enthalpy (eV)
CC(=O)CC(C)CC(C)(C)C + CN (methylamine) → CN=C(C)CC(C)CC(C)(C)C + O (water),imine formation with methylamine,-0.018
CC(=O)CC(C)CC(C)(C)C + C#N (hydrogen cyanide) → CC(CC(C)(C)C)CC(C)(O)C#N,addition of hydrogen cyanide to the carbonyl group,-0.400
CC(Cl)N=[N+]=[N-] + C#C (acetylene) → CC(Cl)n1ccnn1,addition of acetylene to the azide,-2.743
CC(Cl)N=[N+]=[N-] + C (methane) → CC (ethane) + [N-]=[N+]=NCCl,exchange of groups with methane,0.331
Cc1ccc(C=CC=CC(C)C)cc1 + ClCl (chlorine) → Cc1ccc(C=CC=CC(C)C)cc1Cl + Cl (hydrogen chloride),chlorination of the aromatic ring,-1.323
Cc1ccc(C=CC=CC(C)C)cc1 + Br (hydrogen bromide) → Cc1ccc(C=CCC(Br)C(C)C)cc1,addition of hydrogen bromide to the C=C bond,-0.553
COCC(=O)C(=O)c1ccc(Cl)cc1 + CO (methanol) → COCC(=O)C(O)(OC)c1ccc(Cl)cc1,addition of methanol to the carbonyl group,-0.536
COCC(=O)C(=O)c1ccc(Cl)cc1 + ClCl (chlorine) → COC(Cl)C(=O)C(=O)c1ccc(Cl)cc1 + Cl (hydrogen chloride),chlorination of a saturated carbon,-1.357
CC(=O)Oc1ccc(CO)nn1 + ClCl (chlorine) → CC(=O)Oc1cc(Cl)c(CO)nn1 + Cl (hydrogen chloride),chlorination of the aromatic ring,-1.222
CC(=O)Oc1ccc(CO)nn1 + ClCl (chlorine) → O=C(CCl)Oc1ccc(CO)nn1 + Cl (hydrogen chloride),chlorination of a saturated carbon,-0.962
CC(=O)c1ccc2ccc(C(F)(F)F)cc2n1 + C#N (hydrogen cyanide) → CC(O)(C#N)c1ccc2ccc(C(F)(F)F)cc2n1,addition of hydrogen cyanide to the carbonyl group,-0.434
CC(=O)c1ccc2ccc(C(F)(F)F)cc2n1 + CN (methylamine) → CN=C(C)c1ccc2ccc(C(F)(F)F)cc2n1 + O (water),imine formation with methylamine,-0.094
COC(=O)c1cccc(C(=O)CN(C)C)c1 + ClCl (chlorine) → COC(=O)c1cc(C(=O)CN(C)C)ccc1Cl + Cl (hydrogen chloride),chlorination of the aromatic ring,-1.042
COC(=O)c1cccc(C(=O)CN(C)C)c1 + ClCl (chlorine) → COC(=O)c1cccc(C(=O)CN(C)CCl)c1 + Cl (hydrogen chloride),chlorination of a saturated carbon,-1.465
C#CCC1CCOC1=O + C (methane) → C#C (acetylene) + CCC1CCOC1=O,exchange of groups with methane,0.298
C#CCC1CCOC1=O + ClCl (chlorine) → C#CCC1CC(Cl)OC1=O + Cl (hydrogen chloride),chlorination of a saturated carbon,-1.354